**Reaction energies, computed (gas phase, 298.15 K, machine-learned potential, ±0.02 eV)**

{"reaction": "CC(C)CC(=O)Cl + chlorine (ClCl) = CC(C)C(Cl)C(=O)Cl + hydrogen chloride (Cl)", "delta_h_ev": -1.103}
{"reaction": "CC(C)CC(=O)Cl + methane (C) = acetyl chloride (CC(=O)Cl) + isobutane (CC(C)C)", "delta_h_ev": 0.130}
{"reaction": "CC(C)CC(=O)Cl + chlorine (ClCl) = CC(C)(Cl)CC(=O)Cl + hydrogen chloride (Cl)", "delta_h_ev": -1.360}
{"reaction": "CC(C)CC(=O)Cl + methane (C) = ethane (CC) + CCCC(=O)Cl", "delta_h_ev": 0.188}
{"reaction": "COCC(=O)Cl + chlorine (ClCl) = COC(Cl)C(=O)Cl + hydrogen chloride (Cl)", "delta_h_ev": -1.191}
{"reaction": "COCC(=O)Cl + methane (C) = CCOC + O=CCl", "delta_h_ev": 0.344}
{"reaction": "COCC(=O)Cl + chlorine (ClCl) = O=C(Cl)COCCl + hydrogen chloride (Cl)", "delta_h_ev": -1.361}
{"reaction": "COCC(=O)Cl + water (O) = COCC(=O)O + hydrogen chloride (Cl)", "delta_h_ev": -0.372}
{"reaction": "N#CCC(=O)Cl + water (O) = N#CCC(=O)O + hydrogen chloride (Cl)", "delta_h_ev": -0.470}
{"reaction": "N#CCC(=O)Cl + chlorine (ClCl) = N#CC(Cl)C(=O)Cl + hydrogen chloride (Cl)", "delta_h_ev": -0.801}
{"reaction": "N#CCC(=O)Cl + water (O) = NC(=O)CC(=O)Cl", "delta_h_ev": -0.956}
{"reaction": "N#CCC(=O)Cl + methane (C) = acetonitrile (CC#N) + acetyl chloride (CC(=O)Cl)", "delta_h_ev": -0.233}